Bonds broken and formed (calculated, gas phase, 298.15 K, bond dissociation enthalpies in kcal/mol, ±0.6 kcal/mol)

COCS(=O)(=O)NCS(C)(=O)=O + CCl -> CNS(=O)(=O)COC + CS(=O)(=O)CCl; broken N-C in COCS(=O)(=O)NCS(C)(=O)=O 92.1, C-Cl in CCl 83.6; formed N-C in CNS(=O)(=O)COC 89.3, C-Cl in CS(=O)(=O)CCl 82.4; ΔH 175.7 - 171.7 = 4.0 kcal/mol